Bond dissociation enthalpy by substituent, calculated (gas phase, 298.15 K, ±0.4 kcal/mol)

substituent	molecule	product	bond dissociation enthalpy (kcal/mol)
mercapto	Fc1nc(S)c[nH]1	FC1=NC(S)=C[N]1 + [H]	82.9
methoxy	COc1c[nH]c(F)n1	COC1=C[N]C(F)=N1 + [H]	78.5
cyano	N#Cc1c[nH]c(F)n1	N#CC1=C[N]C(F)=N1 + [H]	92.7
nitro	O=[N+]([O-])c1c[nH]c(F)n1	O=[N+]([O-])C1=C[N]C(F)=N1 + [H]	94.4
carboxy	O=C(O)c1c[nH]c(F)n1	O=C(O)C1=C[N]C(F)=N1 + [H]	93.4
carbamoyl	NC(=O)c1c[nH]c(F)n1	NC(=O)C1=C[N]C(F)=N1 + [H]	91.6
tert-butyl	CC(C)(C)c1c[nH]c(F)n1	CC(C)(C)C1=C[N]C(F)=N1 + [H]	88.2
vinyl	C=Cc1c[nH]c(F)n1	C=CC1=C[N]C(F)=N1 + [H]	85.1